## Calculated effects of one substituent (gas phase, 298.15 K, from a machine-learned potential, ±2 kJ/mol)

### Bond dissociation enthalpy

{"substituent": "acetoxy", "molecule": "CCc1ccc(OC(C)=O)cc1", "product": "CCc1[c]cc(OC(C)=O)cc1 + [H]", "bond_dissociation_enthalpy_kj_per_mol": 472}
{"substituent": "hydroxy", "molecule": "CCc1ccc(O)cc1", "product": "CCc1[c]cc(O)cc1 + [H]", "bond_dissociation_enthalpy_kj_per_mol": 471}
{"substituent": "methylsulfonyl", "molecule": "CCc1ccc(S(C)(=O)=O)cc1", "product": "CCc1[c]cc(S(C)(=O)=O)cc1 + [H]", "bond_dissociation_enthalpy_kj_per_mol": 473}
{"substituent": "cyano", "molecule": "CCc1ccc(C#N)cc1", "product": "CCc1[c]cc(C#N)cc1 + [H]", "bond_dissociation_enthalpy_kj_per_mol": 474}
{"substituent": "4-pyridyl", "molecule": "CCc1ccc(-c2ccncc2)cc1", "product": "CCc1[c]cc(-c2ccncc2)cc1 + [H]", "bond_dissociation_enthalpy_kj_per_mol": 471}
{"substituent": "carboxy", "molecule": "CCc1ccc(C(=O)O)cc1", "product": "CCc1[c]cc(C(=O)O)cc1 + [H]", "bond_dissociation_enthalpy_kj_per_mol": 473}
{"substituent": "trifluoromethyl", "molecule": "CCc1ccc(C(F)(F)F)cc1", "product": "CCc1[c]cc(C(F)(F)F)cc1 + [H]", "bond_dissociation_enthalpy_kj_per_mol": 473}
{"substituent": "acetamido", "molecule": "CCc1ccc(NC(C)=O)cc1", "product": "CCc1[c]cc(NC(C)=O)cc1 + [H]", "bond_dissociation_enthalpy_kj_per_mol": 470}
{"substituent": "ethynyl", "molecule": "C#Cc1ccc(CC)cc1", "product": "C#Cc1c[c]c(CC)cc1 + [H]", "bond_dissociation_enthalpy_kj_per_mol": 472}
{"substituent": "methyl", "molecule": "CCc1ccc(C)cc1", "product": "CCc1[c]cc(C)cc1 + [H]", "bond_dissociation_enthalpy_kj_per_mol": 470}
{"substituent": "bromo", "molecule": "CCc1ccc(Br)cc1", "product": "CCc1[c]cc(Br)cc1 + [H]", "bond_dissociation_enthalpy_kj_per_mol": 471}

### Deprotonation enthalpy

{"substituent": "methylthio", "molecule": "COC(=O)COCSC", "product": "COC(=O)[CH-]OCSC", "deprotonation_enthalpy_kj_per_mol": 1534}
{"substituent": "methyl", "molecule": "CCOCC(=O)OC", "product": "CCO[CH-]C(=O)OC", "deprotonation_enthalpy_kj_per_mol": 1555}
{"substituent": "hydroxy", "molecule": "COC(=O)COCO", "product": "COC(=O)[CH-]OCO", "deprotonation_enthalpy_kj_per_mol": 1509}
{"substituent": "methylsulfonyl", "molecule": "COC(=O)COCS(C)(=O)=O", "product": "COC(=O)[CH-]OCS(C)(=O)=O", "deprotonation_enthalpy_kj_per_mol": 1494}
{"substituent": "methoxy", "molecule": "COCOCC(=O)OC", "product": "COCO[CH-]C(=O)OC", "deprotonation_enthalpy_kj_per_mol": 1544}
{"substituent": "chloro", "molecule": "COC(=O)COCCl", "product": "COC(=O)[CH-]OCCl", "deprotonation_enthalpy_kj_per_mol": 1519}
{"substituent": "amino", "molecule": "COC(=O)COCN", "product": "COC(=O)[CH-]OCN", "deprotonation_enthalpy_kj_per_mol": 1532}
{"substituent": "carboxy", "molecule": "COC(=O)COCC(=O)O", "product": "COC(=O)[CH-]OCC(=O)O", "deprotonation_enthalpy_kj_per_mol": 1456}
{"substituent": "tert-butyl", "molecule": "COC(=O)COCC(C)(C)C", "product": "COC(=O)[CH-]OCC(C)(C)C", "deprotonation_enthalpy_kj_per_mol": 1548}
{"substituent": "acetoxy", "molecule": "COC(=O)COCOC(C)=O", "product": "COC(=O)[CH-]OCOC(C)=O", "deprotonation_enthalpy_kj_per_mol": 1523}
{"substituent": "carbamoyl", "molecule": "COC(=O)COCC(N)=O", "product": "COC(=O)[CH-]OCC(N)=O", "deprotonation_enthalpy_kj_per_mol": 1487}
{"substituent": "formyl", "molecule": "COC(=O)COCC=O", "product": "COC(=O)[CH-]OCC=O", "deprotonation_enthalpy_kj_per_mol": 1521}
{"substituent": "ethynyl", "molecule": "C#CCOCC(=O)OC", "product": "C#CCO[CH-]C(=O)OC", "deprotonation_enthalpy_kj_per_mol": 1534}
{"substituent": "isopropyl", "molecule": "COC(=O)COCC(C)C", "product": "COC(=O)[CH-]OCC(C)C", "deprotonation_enthalpy_kj_per_mol": 1547}
{"substituent": "benzyl", "molecule": "COC(=O)COCCc1ccccc1", "product": "COC(=O)[CH-]OCCc1ccccc1", "deprotonation_enthalpy_kj_per_mol": 1544}
{"substituent": "trifluoromethyl", "molecule": "COC(=O)COCC(F)(F)F", "product": "COC(=O)[CH-]OCC(F)(F)F", "deprotonation_enthalpy_kj_per_mol": 1517}
{"substituent": "acetyl", "molecule": "COC(=O)COCC(C)=O", "product": "COC(=O)[CH-]OCC(C)=O", "deprotonation_enthalpy_kj_per_mol": 1516}
{"substituent": "cyano", "molecule": "COC(=O)COCC#N", "product": "COC(=O)[CH-]OCC#N", "deprotonation_enthalpy_kj_per_mol": 1509}
{"substituent": "bromo", "molecule": "COC(=O)COCBr", "product": "COC(=O)[CH-]OCBr", "deprotonation_enthalpy_kj_per_mol": 1511}
{"substituent": "H", "molecule": "COCC(=O)OC", "product": "CO[CH-]C(=O)OC", "deprotonation_enthalpy_kj_per_mol": 1555}
{"substituent": "fluoro", "molecule": "COC(=O)COCF", "product": "COC(=O)[CH-]OCF", "deprotonation_enthalpy_kj_per_mol": 1531}
{"substituent": "vinyl", "molecule": "C=CCOCC(=O)OC", "product": "C=CCO[CH-]C(=O)OC", "deprotonation_enthalpy_kj_per_mol": 1547}
{"substituent": "aminomethyl", "molecule": "COC(=O)COCCN", "product": "COC(=O)[CH-]OCCN", "deprotonation_enthalpy_kj_per_mol": 1534}
{"substituent": "hydroxymethyl", "molecule": "COC(=O)COCCO", "product": "COC(=O)[CH-]OCCO", "deprotonation_enthalpy_kj_per_mol": 1509}
{"substituent": "dimethylamino", "molecule": "COC(=O)COCN(C)C", "product": "COC(=O)[CH-]OCN(C)C", "deprotonation_enthalpy_kj_per_mol": 1544}
{"substituent": "methoxycarbonyl", "molecule": "COC(=O)COCC(=O)OC", "product": "COC(=O)[CH-]OCC(=O)OC", "deprotonation_enthalpy_kj_per_mol": 1541}
{"substituent": "phenyl", "molecule": "COC(=O)COCc1ccccc1", "product": "COC(=O)[CH-]OCc1ccccc1", "deprotonation_enthalpy_kj_per_mol": 1538}
{"substituent": "nitro", "molecule": "COC(=O)COC[N+](=O)[O-]", "product": "COC(=O)[CH-]OC[N+](=O)[O-]", "deprotonation_enthalpy_kj_per_mol": 1500}
{"substituent": "mercapto", "molecule": "COC(=O)COCS", "product": "COC(=O)[CH-]OCS", "deprotonation_enthalpy_kj_per_mol": 1525}
{"substituent": "phenoxy", "molecule": "COC(=O)COCOc1ccccc1", "product": "COC(=O)[CH-]OCOc1ccccc1", "deprotonation_enthalpy_kj_per_mol": 1530}
{"substituent": "ethyl", "molecule": "CCCOCC(=O)OC", "product": "CCCO[CH-]C(=O)OC", "deprotonation_enthalpy_kj_per_mol": 1550}
{"substituent": "cyclopropyl", "molecule": "COC(=O)COCC1CC1", "product": "COC(=O)[CH-]OCC1CC1", "deprotonation_enthalpy_kj_per_mol": 1548}
{"substituent": "acetamido", "molecule": "COC(=O)COCNC(C)=O", "product": "COC(=O)[CH-]OCNC(C)=O", "deprotonation_enthalpy_kj_per_mol": 1490}
{"substituent": "4-cyanophenyl", "molecule": "COC(=O)COCc1ccc(C#N)cc1", "product": "COC(=O)[CH-]OCc1ccc(C#N)cc1", "deprotonation_enthalpy_kj_per_mol": 1507}
{"substituent": "2-furyl", "molecule": "COC(=O)COCc1ccco1", "product": "COC(=O)[CH-]OCc1ccco1", "deprotonation_enthalpy_kj_per_mol": 1542}

### Proton affinity

{"substituent": "4-methoxyphenyl", "molecule": "COc1ccc(CC(=O)C2CC2)cc1", "product": "COc1ccc(CC(=[OH+])C2CC2)cc1", "proton_affinity_kj_per_mol": 896}
{"substituent": "H", "molecule": "CC(=O)C1CC1", "product": "CC(=[OH+])C1CC1", "proton_affinity_kj_per_mol": 850}
{"substituent": "methylthio", "molecule": "CSCC(=O)C1CC1", "product": "CSCC(=[OH+])C1CC1", "proton_affinity_kj_per_mol": 876}
{"substituent": "amino", "molecule": "NCC(=O)C1CC1", "product": "NCC(=[OH+])C1CC1", "proton_affinity_kj_per_mol": 903}
{"substituent": "isopropenyl", "molecule": "C=C(C)CC(=O)C1CC1", "product": "C=C(C)CC(=[OH+])C1CC1", "proton_affinity_kj_per_mol": 880}
{"substituent": "ethynyl", "molecule": "C#CCC(=O)C1CC1", "product": "C#CCC(=[OH+])C1CC1", "proton_affinity_kj_per_mol": 863}